Computed positions (Å) and forces (kJ/mol/Å, ±0.9), distorted molecules. Atoms in the order of the SMILES, hydrogens last

COCCC(=O)CF

Energy above the relaxed shape: 193.0 kJ/mol

atom,x (Å),y (Å),z (Å),Fx (kJ/mol/Å),Fy (kJ/mol/Å),Fz (kJ/mol/Å)
C1,-0.964,0.383,2.957,-667.8,228.7,42.2
O2,-1.002,-0.231,1.782,69.0,-145.3,-413.8
C3,-0.061,0.340,0.797,-68.9,-108.7,188.4
C4,-0.163,-0.408,-0.510,169.4,-227.3,265.6
C5,0.776,0.112,-1.446,558.3,400.6,-249.4
O6,1.585,1.138,-1.341,-343.0,-371.6,51.0
C7,0.969,-0.534,-2.804,-857.2,163.6,82.6
F8,0.017,-1.615,-2.969,50.8,21.5,47.1
H9,-1.684,-0.133,3.643,60.8,35.0,-50.4
H10,-1.346,1.469,2.891,53.7,-110.7,10.8
H11,-0.092,0.385,3.354,575.3,9.0,271.2
H12,-0.355,1.360,0.675,10.7,80.2,-17.6
H13,0.959,0.275,1.237,-51.9,15.7,-44.3
H14,0.095,-1.549,-0.376,-46.7,196.3,-17.7
H15,-1.105,-0.401,-0.929,-214.2,4.0,-77.4
H16,1.781,-0.924,-3.094,640.4,-231.3,-125.0
H17,0.570,0.136,-3.576,61.2,40.6,36.7

N[C@@H](Cl)CCCF

Energy above the relaxed shape: 106.3 kJ/mol

atom,x (Å),y (Å),z (Å),Fx (kJ/mol/Å),Fy (kJ/mol/Å),Fz (kJ/mol/Å)
N1,-1.970,-1.315,1.207,368.0,-169.5,-160.8
C2,-1.110,-0.211,0.978,-428.0,331.8,173.6
Cl3,-0.335,0.443,2.605,-9.6,-31.2,-43.0
C4,-0.060,-0.378,-0.003,-361.3,233.4,-366.1
C5,0.699,0.848,-0.372,-93.1,152.2,-88.6
C6,1.687,0.621,-1.450,-191.9,274.6,-243.1
F7,0.945,0.271,-2.643,77.7,17.2,84.1
H8,-2.642,-1.266,1.904,-118.0,73.7,143.3
H9,-1.309,-2.075,1.453,-106.7,9.0,-14.6
H10,-1.868,0.677,0.747,196.9,-147.0,23.7
H11,0.514,-1.124,0.235,347.3,-395.5,153.0
H12,-0.605,-0.742,-0.926,46.0,37.2,74.3
H13,0.040,1.723,-0.716,60.4,-133.1,60.8
H14,1.241,1.187,0.460,67.1,62.0,126.4
H15,2.336,-0.142,-1.280,183.7,-211.3,46.9
H16,2.223,1.577,-1.709,-38.4,-103.5,30.4

CC(=O)c1ccc(S)cc1

Energy above the relaxed shape: 166.7 kJ/mol

atom,x (Å),y (Å),z (Å),Fx (kJ/mol/Å),Fy (kJ/mol/Å),Fz (kJ/mol/Å)
C1,-2.795,0.047,-1.115,-1.5,3.6,0.9
C2,-1.908,0.793,-0.151,5.8,4.6,4.7
O3,-2.322,1.759,0.459,-5.0,1.6,-0.1
C4,-0.506,0.319,0.042,7.2,106.7,93.0
C5,0.307,0.991,0.956,-135.3,-37.0,-88.7
C6,1.612,0.588,1.174,37.2,379.3,337.7
C7,2.293,-0.368,0.655,-454.1,-617.5,-719.9
S8,3.780,-1.076,0.690,194.5,10.2,93.0
C9,1.328,-1.178,-0.446,110.1,188.0,207.3
C10,0.020,-0.768,-0.655,159.7,-84.1,-3.0
H11,-2.372,0.063,-2.119,1.3,-0.6,-0.8
H12,-2.894,-0.996,-0.814,0.3,-3.1,-0.1
H13,-3.772,0.519,-1.124,0.8,-0.7,0.1
H14,-0.109,1.834,1.491,7.3,-5.8,-1.3
H15,2.229,1.116,1.887,-35.6,76.3,49.1
H16,4.130,-0.180,1.617,86.8,-17.1,22.4
H17,1.727,-2.022,-0.994,17.0,0.7,7.9
H18,-0.588,-1.305,-1.370,3.4,-5.1,-2.8

CC#Cc1cccnc1P(C)C

Energy above the relaxed shape: 797.6 kJ/mol

atom,x (Å),y (Å),z (Å),Fx (kJ/mol/Å),Fy (kJ/mol/Å),Fz (kJ/mol/Å)
C1,-1.830,-1.771,3.228,409.4,164.1,222.6
C2,-0.855,-1.626,2.125,-132.9,66.1,-276.4
C3,-0.476,-1.434,0.951,17.7,-48.1,249.5
C4,0.369,-1.257,-0.212,-320.0,459.7,244.9
C5,1.235,-2.153,-0.529,328.3,71.7,-749.2
C6,1.872,-1.896,-1.954,115.2,-278.6,194.1
C7,1.741,-0.806,-2.683,-556.3,245.3,577.4
N8,0.740,0.330,-2.219,95.5,-274.3,427.0
C9,0.215,0.139,-0.857,303.1,-394.7,-585.6
P10,-1.032,1.218,-0.329,-1.9,351.6,-117.6
C11,-0.080,1.962,0.972,231.7,92.8,498.3
C12,-0.577,2.684,-1.537,-2570.4,-752.6,688.6
H13,-2.754,-1.280,3.261,-116.3,75.3,-90.7
H14,-1.915,-2.773,3.487,-41.6,-181.2,33.2
H15,-1.244,-1.310,4.145,-115.7,-81.6,-131.1
H16,1.410,-3.146,-0.411,-14.7,-244.1,190.3
H17,2.500,-2.763,-2.371,-77.4,136.7,78.2
H18,2.086,-0.415,-3.496,235.1,104.5,-484.5
H19,1.066,2.281,0.854,-240.3,-81.0,-44.6
H20,-0.546,2.871,1.503,24.3,-110.6,-122.7
H21,-0.042,1.236,1.891,1.2,90.3,-150.2
H22,0.114,2.882,-1.840,2450.2,582.6,-846.7
H23,-1.019,2.306,-2.552,-3.2,63.5,155.0
H24,-1.113,3.621,-1.322,-20.9,-57.5,40.5

C/C(=C/CCl)C(C)C

Energy above the relaxed shape: 630.1 kJ/mol

atom,x (Å),y (Å),z (Å),Fx (kJ/mol/Å),Fy (kJ/mol/Å),Fz (kJ/mol/Å)
C1,0.003,1.720,-1.037,-327.7,-104.7,-315.1
C2,0.269,0.353,-0.529,127.1,-292.4,-184.9
C3,0.925,-0.588,-1.325,63.6,174.7,15.0
C4,1.347,-1.978,-0.966,-144.1,49.8,417.6
Cl5,0.321,-3.347,-1.589,-145.1,-4.2,45.4
C6,-0.299,-0.158,0.724,374.3,320.2,430.9
C7,-1.680,-0.262,0.807,-896.7,-404.6,-310.1
C8,-0.060,1.074,1.951,710.5,-601.0,-233.3
H9,-1.305,1.820,-0.954,391.5,42.0,-25.7
H10,0.322,1.773,-2.184,-103.7,-25.4,219.1
H11,0.598,2.480,-0.625,11.1,114.2,122.1
H12,1.451,-0.170,-2.207,-67.0,-41.0,22.8
H13,1.482,-1.995,0.331,-29.5,-62.2,-390.5
H14,2.097,-2.459,-1.487,280.5,81.4,-36.7
H15,0.375,-0.939,1.193,-149.4,34.0,-85.4
H16,-2.505,0.531,0.400,275.7,-115.3,42.2
H17,-2.379,-0.655,1.650,231.7,39.5,-60.0
H18,-1.987,-1.388,-0.160,43.2,272.8,222.4
H19,-0.285,0.586,2.853,-49.0,38.9,113.6
H20,-0.353,1.874,1.513,-302.4,525.9,-154.3
H21,1.191,1.221,1.729,-294.6,-42.3,144.8

CN(CC(=O)O)C(=O)Cc1ccccc1

Energy above the relaxed shape: 1055.8 kJ/mol

atom,x (Å),y (Å),z (Å),Fx (kJ/mol/Å),Fy (kJ/mol/Å),Fz (kJ/mol/Å)
C1,0.023,0.626,-2.064,300.0,99.1,-2.4
N2,0.154,-0.834,-1.808,-101.7,116.8,-18.6
C3,-0.832,-1.598,-2.558,197.6,161.6,-155.6
C4,-2.146,-1.676,-1.823,-419.2,39.8,-442.9
O5,-3.243,-1.264,-2.307,345.8,-23.4,119.0
O6,-2.192,-2.435,-0.798,292.0,-206.5,286.3
C7,0.585,-1.508,-0.701,619.6,2171.5,-227.1
O8,0.403,-2.526,-0.486,-347.3,-1946.7,440.5
C9,1.602,-0.516,0.229,258.6,-164.7,-0.5
C10,1.044,0.337,1.302,-434.2,141.0,82.8
C11,1.318,1.896,1.420,1383.9,-2135.9,-1918.3
C12,0.943,2.626,2.130,-1391.8,1698.6,2040.5
C13,-0.380,2.018,2.908,-17.5,656.6,59.9
C14,-1.071,0.945,2.607,608.8,-371.6,-285.4
C15,-0.103,-0.167,1.963,-20.5,217.6,-167.4
H16,0.678,1.218,-1.329,-236.8,-62.5,28.4
H17,-0.995,0.913,-2.444,91.2,-7.9,130.9
H18,0.755,1.016,-2.838,-91.8,-136.7,-51.4
H19,-0.732,-1.087,-3.519,-170.7,34.2,1.8
H20,-0.254,-2.431,-2.913,-74.2,-171.8,76.3
H21,-1.213,-2.795,-0.585,-266.2,91.6,-55.3
H22,2.431,-1.126,0.744,-150.1,-27.7,-59.3
H23,2.344,0.023,-0.379,-80.2,37.7,-50.0
H24,2.335,2.019,0.901,-135.1,35.9,7.3
H25,1.218,3.646,2.465,-7.7,-89.8,-59.8
H26,-1.050,2.777,3.575,208.0,-142.5,-127.3
H27,-1.617,0.617,3.356,-367.8,-145.1,264.8
H28,-0.400,-1.224,1.691,6.9,130.9,82.8

O=CC[C@@H](Br)C[N+](=O)[O-]

Energy above the relaxed shape: 126.0 kJ/mol

atom,x (Å),y (Å),z (Å),Fx (kJ/mol/Å),Fy (kJ/mol/Å),Fz (kJ/mol/Å)
O1,1.344,0.836,1.704,868.8,341.0,-169.0
C2,0.329,0.454,1.967,-855.4,-301.0,168.3
C3,-0.419,-0.534,1.074,129.0,-144.9,87.1
C4,0.268,-0.893,-0.226,333.1,-36.5,223.7
Br5,-0.568,-2.301,-1.136,-65.2,-66.9,-52.1
C6,0.557,0.277,-1.082,247.8,94.6,-87.8
N7,-0.561,1.003,-1.547,-433.7,-11.7,-518.6
O8,-1.362,1.510,-0.781,68.8,19.1,49.6
O9,-0.836,0.938,-2.847,142.7,25.6,376.7
H10,-0.227,0.779,2.903,20.4,-32.6,-49.9
H11,-1.369,-0.210,0.854,-222.5,86.3,-11.8
H12,-0.515,-1.452,1.669,-12.8,10.5,-5.3
H13,1.355,-1.299,0.066,-220.4,82.9,-70.5
H14,1.119,-0.006,-1.984,-21.4,6.4,41.5
H15,1.110,1.066,-0.550,20.6,-72.8,18.1

O=C(C(=O)c1ccco1)c1ccc([N+](=O)[O-])cc1

Energy above the relaxed shape: 55.2 kJ/mol

atom,x (Å),y (Å),z (Å),Fx (kJ/mol/Å),Fy (kJ/mol/Å),Fz (kJ/mol/Å)
O1,2.062,-0.666,0.208,-1.7,0.9,0.5
C2,1.013,-0.073,0.355,3.6,-1.3,-0.8
C3,0.427,0.065,1.764,0.8,-0.9,-1.0
O4,-0.060,1.121,2.117,-0.6,1.7,0.8
C5,0.532,-1.101,2.626,0.0,-2.0,0.4
C6,1.056,-2.354,2.451,-0.9,1.7,1.6
C7,0.823,-3.052,3.666,-0.2,0.3,-0.6
C8,0.178,-2.174,4.481,0.7,-2.1,1.7
O9,-0.009,-0.988,3.870,-0.6,1.9,-0.2
C10,0.304,0.568,-0.788,-5.3,2.2,-2.0
C11,-0.985,1.093,-0.678,-0.9,0.3,1.3
C12,-1.612,1.635,-1.793,3.5,-3.0,6.7
C13,-0.929,1.643,-2.996,11.9,1.6,-25.1
N14,-1.589,2.223,-4.178,3.9,-0.4,-4.5
O15,-2.710,2.684,-4.028,-3.5,0.8,1.4
O16,-0.974,2.204,-5.232,-6.4,3.6,-3.7
C17,0.352,1.129,-3.137,176.1,7.4,-332.1
C18,0.964,0.586,-2.021,11.6,-2.7,-12.2
H19,1.560,-2.705,1.570,0.0,-0.7,-0.6
H20,1.099,-4.063,3.906,-0.2,-0.3,0.4
H21,-0.197,-2.247,5.486,0.6,0.3,-2.1
H22,-1.495,1.094,0.272,0.1,0.1,-0.8
H23,-2.605,2.050,-1.738,-1.1,0.4,-1.1
H24,0.937,1.165,-4.291,-191.9,-10.1,371.2
H25,1.957,0.166,-2.084,0.3,0.1,1.1